# Bonds broken and formed, calculated (gas phase, 298.15 K, bond dissociation enthalpies in kJ/mol, from a machine-learned potential, ±2 kJ/mol)

CSCC(=O)N(C)CS(C)=O + S → CS(=O)CS + CNC(=O)CSC
Broken: C-N in CSCC(=O)N(C)CS(C)=O 381.8, S-H in S 380.5
Formed: C-S in CS(=O)CS 316.3, N-H in CNC(=O)CSC 452.9
ΔH = 762.3 - 769.2 = -6.9 kJ/mol